Heats of reaction, calculated (isolated molecules, 298.15 K, from a machine-learned potential, ±0.6 kcal/mol)

reaction: heat of reaction (kcal/mol) | Gibbs energy of reaction (kcal/mol)
O=[N+]([O-])c1oc(S)nc1C1CC1 + water (O) -> Sc1nc(C2CC2)co1 + nitric acid (O[N+](=O)[O-]): 27.6 | 26.0
CC(C)c1coc(S)n1 -> Sc1nc(C2CC2)co1 + hydrogen ([H][H]): 39.5 | 31.6
CCCc1coc(S)n1 -> Sc1nc(C2CC2)co1 + hydrogen ([H][H]): 38.2 | 30.4
Sc1nc(C2CC2Cl)co1 + hydrogen chloride (Cl) -> Sc1nc(C2CC2)co1 + chlorine (ClCl): 30.9 | 30.3
Sc1nc(C2(Cl)CC2)co1 + hydrogen chloride (Cl) -> Sc1nc(C2CC2)co1 + chlorine (ClCl): 31.4 | 30.5
Sc1nc(C2CC2)c(Cl)o1 + hydrogen chloride (Cl) -> Sc1nc(C2CC2)co1 + chlorine (ClCl): 26.2 | 25.5
ONc1ncc(Cl)s1 + hydrogen chloride (Cl) -> ONc1nccs1 + chlorine (ClCl): 24.3 | 24.0
O=[N+]([O-])c1cnc(NO)s1 + water (O) -> ONc1nccs1 + nitric acid (O[N+](=O)[O-]): 25.6 | 24.2
O=[N+]([O-])c1csc(NO)n1 + water (O) -> ONc1nccs1 + nitric acid (O[N+](=O)[O-]): 26.9 | 25.6
ONc1nc(Cl)cs1 + hydrogen chloride (Cl) -> ONc1nccs1 + chlorine (ClCl): 27.9 | 27.3
CC(Cl)(CCS(C)(=O)=O)OS(=O)(=O)O + hydrogen chloride (Cl) -> CC(CCS(C)(=O)=O)OS(=O)(=O)O + chlorine (ClCl): 25.7 | 24.5
CC(CC(Cl)S(C)(=O)=O)OS(=O)(=O)O + hydrogen chloride (Cl) -> CC(CCS(C)(=O)=O)OS(=O)(=O)O + chlorine (ClCl): 19.9 | 20.6
ethane (CC) + CS(=O)(=O)CCCOS(=O)(=O)O -> CC(CCS(C)(=O)=O)OS(=O)(=O)O + methane (C): -8.1 | -7.0
CC(O)CCS(C)(=O)=O + O=S(=O)(O)O -> CC(CCS(C)(=O)=O)OS(=O)(=O)O + water (O): -9.7 | -7.7
CCCS(C)(=O)=O + CCOS(=O)(=O)O -> CC(CCS(C)(=O)=O)OS(=O)(=O)O + methane (C): -12.2 | -7.4
CN(CCl)c1ccccc1S(C)(=O)=O + hydrogen chloride (Cl) -> CN(C)c1ccccc1S(C)(=O)=O + chlorine (ClCl): 33.8 | 33.2
CN(C)c1cc([N+](=O)[O-])ccc1S(C)(=O)=O + water (O) -> CN(C)c1ccccc1S(C)(=O)=O + nitric acid (O[N+](=O)[O-]): 28.9 | 27.5
CN(C)c1cc(Cl)ccc1S(C)(=O)=O + hydrogen chloride (Cl) -> CN(C)c1ccccc1S(C)(=O)=O + chlorine (ClCl): 29.2 | 28.6
CN(C)c1cccc([N+](=O)[O-])c1S(C)(=O)=O + water (O) -> CN(C)c1ccccc1S(C)(=O)=O + nitric acid (O[N+](=O)[O-]): 18.3 | 16.7
CN(C)c1ccc(Cl)cc1S(C)(=O)=O + hydrogen chloride (Cl) -> CN(C)c1ccccc1S(C)(=O)=O + chlorine (ClCl): 28.3 | 27.9
CN(C)c1ccccc1S(=O)(=O)CCl + hydrogen chloride (Cl) -> CN(C)c1ccccc1S(C)(=O)=O + chlorine (ClCl): 23.9 | 23.2
CC1(Cl)CCC(N)C(S)O1 + hydrogen chloride (Cl) -> CC1CCC(N)C(S)O1 + chlorine (ClCl): 32.9 | 31.9
CC1CCC(N)(Cl)C(S)O1 + hydrogen chloride (Cl) -> CC1CCC(N)C(S)O1 + chlorine (ClCl): 34.4 | 33.4
CSCC=NCC(C)O -> CSCC=NCC(C)=O + hydrogen ([H][H]): 17.0 | 7.8
CSCC=NCC(C)(O)O -> CSCC=NCC(C)=O + water (O): 9.3 | -3.1
CSCC=NCC(C)(O)C#N -> CSCC=NCC(C)=O + hydrogen cyanide (C#N): 15.1 | 3.2
CSC(Cl)C=NCC(C)=O + hydrogen chloride (Cl) -> CSCC=NCC(C)=O + chlorine (ClCl): 26.1 | 25.7
CSCC=NCC(C)=NO + water (O) -> CSCC=NCC(C)=O + hydroxylamine (NO): 11.4 | 10.1
CC(=O)CN=CCS(C)=O + water (O) -> CSCC=NCC(C)=O + hydrogen peroxide (OO): 50.1 | 48.9
CN=C(C)CN=CCSC + water (O) -> CSCC=NCC(C)=O + methylamine (CN): 0.9 | 0.0
CSCC=NCC(=O)CCl + hydrogen chloride (Cl) -> CSCC=NCC(C)=O + chlorine (ClCl): 24.9 | 23.8
NC(=O)CN(CCl)C1CCCCNC1 + hydrogen chloride (Cl) -> CN(CC(N)=O)C1CCCCNC1 + chlorine (ClCl): 29.9 | 28.2
CN(CC(=O)O)C1CCCCNC1 + ammonia (N) -> CN(CC(N)=O)C1CCCCNC1 + water (O): -3.7 | -4.1
CCN(C)C1CCCCNC1 + formamide (NC=O) -> CN(CC(N)=O)C1CCCCNC1 + methane (C): -10.6 | -8.0
acetamide (CC(N)=O) + CN(C)C1CCCCNC1 -> CN(CC(N)=O)C1CCCCNC1 + methane (C): -5.4 | -2.2
CN(CC(N)=O)C1CNCCCC1Cl + hydrogen chloride (Cl) -> CN(CC(N)=O)C1CCCCNC1 + chlorine (ClCl): 30.5 | 29.7
C#CCN=C=O + nitrogen (N#N) -> C#CCC(=O)N=[N+]=[N-]: 51.9 | 62.8
propyne (C#CC) + CC(=O)N=[N+]=[N-] -> C#CCC(=O)N=[N+]=[N-] + methane (C): 1.6 | 3.2
C=CCC(=O)N=[N+]=[N-] -> C#CCC(=O)N=[N+]=[N-] + hydrogen ([H][H]): 42.5 | 33.7
acetylene (C#C) + CCC(=O)N=[N+]=[N-] -> C#CCC(=O)N=[N+]=[N-] + methane (C): -3.1 | -3.0
C#CCC(=O)n1ccnn1 -> C#CCC(=O)N=[N+]=[N-] + acetylene (C#C): 60.1 | 47.4
C#CCC(N)=O + nitrogen (N#N) -> C#CCC(=O)N=[N+]=[N-] + hydrogen ([H][H]): 86.2 | 88.2
C#CC(Cl)C(=O)N=[N+]=[N-] + hydrogen chloride (Cl) -> C#CCC(=O)N=[N+]=[N-] + chlorine (ClCl): 22.0 | 21.6